Dissociation curves, computed (isolated molecules, molecules kept rigid in the shapes that they have in contact, zero with the same shapes far apart, ±0.004 eV)

[OH3+] (hydronium) and CC (ethane), H···C:

distance (Å)	energy (eV)
1.48	-0.170
1.68	-0.473
1.88	-0.539
2.08	-0.504
2.28	-0.434
2.58	-0.324
2.88	-0.237
3.38	-0.143
3.88	-0.091
4.88	-0.043
5.88	-0.022
7.88	-0.010

C#C[C@@H](C)Br and COC (dimethyl ether), Br···C:

distance (Å)	energy (eV)
3.59	-0.074
3.79	-0.161
3.99	-0.181
4.19	-0.170
4.39	-0.149
4.69	-0.115
4.99	-0.086
5.49	-0.054
5.99	-0.034
6.99	-0.016
7.99	-0.009
9.99	-0.003

C#CCS and COC (dimethyl ether), S···O:

distance (Å)	energy (eV)
2.99	-0.089
3.19	-0.183
3.39	-0.204
3.59	-0.192
3.79	-0.167
4.09	-0.127
4.39	-0.093
4.89	-0.054
5.39	-0.032
6.39	-0.013
7.39	-0.006
9.39	-0.002

C/N=C(/N)CF and CN(C)C (trimethylamine), H···N:

distance (Å)	energy (eV)
1.57	-0.152
1.77	-0.350
1.97	-0.395
2.17	-0.371
2.37	-0.321
2.67	-0.240
2.97	-0.172
3.47	-0.095
3.97	-0.053
4.97	-0.018
5.97	-0.006
7.97	-0.001

C=C(S)C1CC1 and N#Cc1ccccc1 (benzonitrile), S···C:

distance (Å)	energy (eV)
3.29	-0.141
3.49	-0.208
3.69	-0.224
3.89	-0.214
4.09	-0.193
4.39	-0.157
4.69	-0.123
5.19	-0.080
5.69	-0.052
6.69	-0.024
7.69	-0.012
9.69	-0.004

C#CCC(=N)N and CC(N)=O (acetamide), N···H:

distance (Å)	energy (eV)
1.63	-0.233
1.83	-0.406
2.03	-0.445
2.23	-0.423
2.43	-0.375
2.73	-0.294
3.03	-0.223
3.53	-0.139
4.03	-0.088
5.03	-0.041
6.03	-0.022
8.03	-0.009